**Computed vibrations (isolated molecules, harmonic)**

**CP(C)[C@@H](NC#N)C(=O)O, C5H9N2O2P**

Vibrational wavenumbers, cm⁻¹: 42, 55, 77, 118, 165, 198, 207, 211, 251, 272, 315, 374, 433, 470, 518, 557, 625, 660, 666, 697, 731, 788, 836, 877, 911, 965, 970, 1070, 1168, 1174, 1207, 1307, 1318, 1334, 1397, 1461, 1464, 1472, 1477, 1483, 1801, 2290, 3033, 3038, 3064, 3126, 3128, 3128, 3134, 3539, 3767
Zero-point energy: 90.6 kcal/mol
Entropy at 298.15 K (vibrations below 60 cm^-1 counted as 60): 450.0 J/(mol K)
Rotational constants (GHz): 1.308, 1.011, 0.700

**O=C(C[N+](=O)[O-])c1cccc([N+](=O)[O-])c1, C8H6N2O5**

Vibrational wavenumbers, cm⁻¹: 32, 44, 53, 75, 86, 142, 177, 187, 247, 325, 373, 423, 439, 456, 471, 549, 581, 591, 663, 689, 690, 748, 768, 834, 858, 908, 924, 958, 972, 1007, 1017, 1023, 1029, 1106, 1131, 1181, 1219, 1250, 1313, 1350, 1368, 1387, 1410, 1454, 1466, 1518, 1596, 1629, 1632, 1666, 1771, 3095, 3165, 3206, 3218, 3228, 3236
Zero-point energy: 90.0 kcal/mol
Entropy at 298.15 K (vibrations below 60 cm^-1 counted as 60): 480.6 J/(mol K)
Rotational constants (GHz): 1.238, 0.302, 0.253

**C#CC[C@@H](/C=C/Cc1ccccc1)OC=C, C15H16O**

Vibrational wavenumbers, cm⁻¹: 16, 27, 40, 64, 75, 110, 129, 147, 184, 206, 241, 254, 326, 336, 337, 404, 410, 427, 499, 515, 588, 629, 632, 643, 657, 679, 710, 711, 770, 780, 807, 836, 859, 881, 930, 939, 954, 980, 986, 988, 1001, 1004, 1007, 1018, 1032, 1051, 1090, 1100, 1128, 1171, 1198, 1203, 1217, 1233, 1241, 1282, 1313, 1330, 1334, 1356, 1362, 1368, 1377, 1393, 1447, 1482, 1484, 1488, 1534, 1633, 1656, 1679, 1727, 2179, 3022, 3026, 3057, 3061, 3107, 3160, 3168, 3170, 3171, 3178, 3185, 3194, 3204, 3206, 3273, 3464
Zero-point energy: 166.5 kcal/mol
Entropy at 298.15 K (vibrations below 60 cm^-1 counted as 60): 531.9 J/(mol K)
Rotational constants (GHz): 0.741, 0.328, 0.263